Electron affinities of radicals (calculated, gas phase, 298.15 K, ±0.6 kcal/mol)

radical: anion | electron affinity (kcal/mol)
[O]Cc1cccc(C(=O)OCF)c1: O=C(OCF)c1cccc(C[O-])c1 | 56.0